Enthalpies of homolysis, calculated (isolated molecules, 298.15 K, ±2 kJ/mol)

COC(C)(OC)c1ccc(F)cc1

bond: radicals formed | enthalpy of homolysis (kJ/mol)
- C-C: CO[C](OC)c1ccc(F)cc1 + [CH3] | 337
- C-O: C[O] + CO[C](C)c1ccc(F)cc1 | 338
- C-O: [CH3] + COC(C)([O])c1ccc(F)cc1 | 352
- C-H: [CH2]OC(C)(OC)c1ccc(F)cc1 + [H] | 404
- C-C: CO[C](C)OC + Fc1cc[c]cc1 | 423
- C-H: [CH2]C(OC)(OC)c1ccc(F)cc1 + [H] | 431
- C-H: COC(C)(OC)c1[c]cc(F)cc1 + [H] | 474
- C-H: COC(C)(OC)c1c[c]c(F)cc1 + [H] | 481
- C-F: COC(C)(OC)c1cc[c]cc1 + [F] | 530

O=C(C=CC[N+](=O)[O-])CC(F)(F)F

- C-N: [CH2]C=CC(=O)CC(F)(F)F + O=[N+][O-] | 170
- C-H: O=C(C=C[CH][N+](=O)[O-])CC(F)(F)F + [H] | 347
- C-C: O=[C]C=CC[N+](=O)[O-] + [CH2]C(F)(F)F | 350
- C-C: [CH2]C(=O)C=CC[N+](=O)[O-] + F[C](F)F | 380
- C-C: O=[C]CC(F)(F)F + [CH]=CC[N+](=O)[O-] | 402
- C-H: O=C([CH]C(F)(F)F)C=CC[N+](=O)[O-] + [H] | 411
- C-C: [CH]=CC(=O)CC(F)(F)F + [CH2][N+](=O)[O-] | 416
- C-H: O=C([C]=CC[N+](=O)[O-])CC(F)(F)F + [H] | 459
- C-H: O=C(C=[C]C[N+](=O)[O-])CC(F)(F)F + [H] | 462
- C-F: O=C(C=CC[N+](=O)[O-])C[C](F)F + [F] | 528

COc1nc(Cl)cs1

- C-O: [CH3] + [O]c1nc(Cl)cs1 | 241
- C-Cl: COc1n[c]cs1 + [Cl] | 406
- C-H: [CH2]Oc1nc(Cl)cs1 + [H] | 417
- C-O: C[O] + Clc1cs[c]n1 | 441
- C-H: COc1nc(Cl)[c]s1 + [H] | 503